# Conformers of COc1ccc([C@@H]2C(=O)NC(=O)[C@H]2CO)cc1, computed (gas phase, atoms numbered as in the SMILES, hydrogens last, ±0.004 eV)

conformer	shape	ΔE (eV)
1	C1-O2-C3-C4 1°; C5-C6-C7-C8 -132°; C11-C13-C14-O15 57°; C13-C14-O15-H28 -79°	0.000
2	C1-O2-C3-C4 0°; C5-C6-C7-C8 49°; C11-C13-C14-O15 -65°; C13-C14-O15-H28 53°; hydrogen bond O15-H···O12 2.12 Å	0.012
3	C1-O2-C3-C4 -180°; C5-C6-C7-C8 54°; C11-C13-C14-O15 67°; C13-C14-O15-H28 -160°	0.046
4	C1-O2-C3-C4 -1°; C5-C6-C7-C8 70°; C11-C13-C14-O15 64°; C13-C14-O15-H28 -169°	0.066